## Isomers, calculated (gas phase, 298.15 K)

### C7H7FS (±0.018 eV)

isomer,relative enthalpy (eV)
Fc1ccc(CS)cc1,0.000
F[C@@H](S)c1ccccc1,0.040
FC/C=C/c1cccs1,0.726
F/C=C\Cc1cccs1,0.851
Fc1ccc(C2CC2)s1,1.361

### C8H14O3 (±0.02 eV)

isomer,relative enthalpy (eV)
CC(C)[C@@H]1C[C@@H](C(=O)O)CO1,0.000
CC(C)[C@@H]1CO[C@@H](C(=O)O)C1,0.044
CC[C@@H]1C[C@@H](OC(C)=O)CO1,0.272
CC[C@@H]1CO[C@@H](C(=O)OC)C1,0.613

### C16H20BNO3 (±0.04 eV)

isomer,relative enthalpy (eV)
CC[C@@H](Oc1cc(B(O)O)c(C)cc1N)c1ccccc1,0.000
CO[C@@H]1[C@H](C)[C@@]1(B(O)O)N(C)c1ccc2ccccc2c1,1.398